## Computed vibrations (isolated molecules, harmonic)

### CC(=O)N[N@@]1C[C@@H]1[C@@H]1CO1, C6H10N2O2

Frequencies (harmonic, cm-1): 55, 69, 79, 101, 142, 207, 254, 334, 392, 401, 468, 513, 545, 622, 653, 810, 847, 856, 888, 935, 949, 980, 1017, 1056, 1072, 1096, 1108, 1118, 1154, 1168, 1197, 1222, 1249, 1283, 1290, 1349, 1404, 1476, 1480, 1494, 1510, 1513, 1546, 1763, 3056, 3122, 3137, 3140, 3141, 3156, 3193, 3223, 3241, 3603
Zero-point energy: 102.5 kcal/mol
Entropy at 298.15 K (vibrations below 60 cm^-1 counted as 60): 421.7 J/(mol K)
Rotational constants (GHz): 2.555, 0.849, 0.674

### CC(=O)N[N@@]1C[C@H]1[C@@H]1CO1, C6H10N2O2

Frequencies (harmonic, cm-1): 39, 60, 72, 111, 160, 202, 267, 319, 368, 430, 475, 538, 609, 636, 645, 771, 829, 846, 877, 938, 977, 979, 1002, 1056, 1078, 1086, 1110, 1122, 1162, 1170, 1173, 1228, 1273, 1292, 1302, 1334, 1404, 1477, 1479, 1494, 1506, 1517, 1538, 1762, 3057, 3115, 3137, 3154, 3156, 3164, 3178, 3211, 3253, 3600
Zero-point energy: 102.6 kcal/mol
Entropy at 298.15 K (vibrations below 60 cm^-1 counted as 60): 421.4 J/(mol K)
Rotational constants (GHz): 2.743, 0.797, 0.667